## Enthalpies of isomers, calculated (gas phase, 298.15 K)

### C7H12O2 (±0.19 kcal/mol)

{"isomer": "C=C(CO/C=C/C)OC", "delta_h_relative_to_the_lowest_isomer_listed_kcal_per_mol": 0.0}
{"isomer": "C=C(CO/C=C\\C)OC", "delta_h_relative_to_the_lowest_isomer_listed_kcal_per_mol": 0.2}

### C8H11ClO3 (±0.2 kcal/mol)

{"isomer": "CC(=O)O[C@@H]1C[C@@H](Cl)CCC1=O", "delta_h_relative_to_the_lowest_isomer_listed_kcal_per_mol": 0.0}
{"isomer": "CC(=O)O[C@@H]1C[C@H](Cl)CCC1=O", "delta_h_relative_to_the_lowest_isomer_listed_kcal_per_mol": 0.6}

### C15H26F3NOS2 (±0.3 kcal/mol)

{"isomer": "CS[C@@H]1CS[C@@]2(N(C)C)CCCC[C@H](OC(F)(F)F)C[C@H]2C1", "delta_h_relative_to_the_lowest_isomer_listed_kcal_per_mol": 0.0}
{"isomer": "CS[C@@H]1CS[C@@]2(N(C)C)CCCC[C@H](OC(F)(F)F)C[C@@H]2C1", "delta_h_relative_to_the_lowest_isomer_listed_kcal_per_mol": 0.1}
{"isomer": "CS[C@@H]1CS[C@@]2(N(C)C)CCCC[C@@H](OC(F)(F)F)C[C@H]2C1", "delta_h_relative_to_the_lowest_isomer_listed_kcal_per_mol": 0.2}
{"isomer": "CS[C@@H]1CS[C@@]2(N(C)C)CCCC[C@@H](OC(F)(F)F)C[C@@H]2C1", "delta_h_relative_to_the_lowest_isomer_listed_kcal_per_mol": 2.0}

### C11H13ClN8O2 (±0.3 kcal/mol)

{"isomer": "O=C(Nc1nnc2cnncc2n1)N[C@@]1(O)CC[C@@H](Cl)NC1", "delta_h_relative_to_the_lowest_isomer_listed_kcal_per_mol": 0.0}
{"isomer": "O=C(Nc1nnc2cnncc2n1)N[C@@]1(O)CC[C@H](Cl)NC1", "delta_h_relative_to_the_lowest_isomer_listed_kcal_per_mol": 0.9}

### C10H14N2 (±0.2 kcal/mol)

{"isomer": "NC[C@@H]1N[C@H]1Cc1ccccc1", "delta_h_relative_to_the_lowest_isomer_listed_kcal_per_mol": 0.0}
{"isomer": "NC[C@@H]1N[C@@H]1Cc1ccccc1", "delta_h_relative_to_the_lowest_isomer_listed_kcal_per_mol": 1.1}

### C6H7N3O3S (±0.2 kcal/mol)

{"isomer": "O=C(c1ncsn1)[C@@H](/C=N\\O)CO", "delta_h_relative_to_the_lowest_isomer_listed_kcal_per_mol": 0.0}
{"isomer": "O=C(c1ncsn1)[C@@H](/C=N/O)CO", "delta_h_relative_to_the_lowest_isomer_listed_kcal_per_mol": 0.2}

### C7H8O (±0.18 kcal/mol)

{"isomer": "C#CC/C=C/CC=O", "delta_h_relative_to_the_lowest_isomer_listed_kcal_per_mol": 0.0}
{"isomer": "C#CC/C=C\\CC=O", "delta_h_relative_to_the_lowest_isomer_listed_kcal_per_mol": 1.8}

### C2H2F3N5 (±0.5 kcal/mol)

{"isomer": "FC(F)(F)Nc1nnn[nH]1", "delta_h_relative_to_the_lowest_isomer_listed_kcal_per_mol": 0.0}
{"isomer": "NC(F)(F)n1nnnc1F", "delta_h_relative_to_the_lowest_isomer_listed_kcal_per_mol": 15.4}